Molecules relaxed and distorted, computed positions (pm). Atoms in the order of the SMILES, hydrogens last

N#CCCC(=O)/C=C\C=O

Relaxed:
atom,x (pm),y (pm),z (pm)
N1,-73.3,323.8,-333.7
C2,-18.4,254.6,-259.3
C3,48.1,165.8,-164.1
C4,-53.1,82.5,-86.7
C5,14.8,-10.5,11.2
O6,135.6,-13.6,21.8
C7,-77.5,-95.7,91.2
C8,-42.7,-185.7,184.7
C9,94.2,-220.5,229.6
O10,109.7,-303.6,316.6
H11,117.1,101.0,-218.0
H12,108.2,225.5,-95.9
H13,-114.8,22.8,-154.4
H14,-122.5,146.4,-31.4
H15,-182.9,-82.1,70.1
H16,-120.4,-241.4,235.7
H17,178.4,-169.3,182.5

245 zJ higher:
atom,x (pm),y (pm),z (pm)
N1,-66.7,315.6,-324.8
C2,-18.4,254.6,-259.3
C3,48.1,165.8,-164.1
C4,-53.1,82.5,-86.7
C5,14.8,-10.5,11.2
O6,135.6,-13.6,21.8
C7,-77.5,-95.7,91.2
C8,-42.7,-185.7,184.7
C9,94.2,-220.5,229.6
O10,109.7,-303.6,316.6
H11,117.1,101.0,-218.0
H12,108.2,225.5,-95.9
H13,-114.8,22.8,-154.4
H14,-122.5,146.4,-31.4
H15,-182.9,-82.1,70.1
H16,-120.4,-241.4,235.7
H17,178.4,-169.3,182.5

CS(=O)(=O)C(=O)CC(=O)C(N)=O

574 zJ higher:
atom,x (pm),y (pm),z (pm)
C1,243.7,64.3,-68.9
S2,119.4,119.3,42.5
O3,91.7,16.8,139.9
O4,149.6,252.3,86.5
C5,-29.3,132.5,-65.7
O6,-17.9,179.9,-174.8
C7,-158.0,95.4,3.6
C8,-142.9,-35.2,35.6
O9,-233.1,-71.3,158.3
C10,-82.6,-151.4,-8.6
N11,-96.3,-272.9,45.1
O12,-15.7,-122.2,-106.4
H13,254.3,138.5,-147.5
H14,334.7,56.6,-9.9
H15,213.2,-32.2,-108.4
H16,-176.4,166.0,84.7
H17,-237.8,105.0,-70.1
H18,-151.7,-282.8,128.2
H19,-44.3,-350.1,7.8

Relaxed:
atom,x (pm),y (pm),z (pm)
C1,243.7,64.3,-68.9
S2,119.4,119.3,42.5
O3,91.7,16.8,139.9
O4,149.6,252.3,86.5
C5,-29.3,132.5,-65.7
O6,-17.9,179.9,-174.8
C7,-158.0,95.4,3.6
C8,-163.7,-43.6,63.8
O9,-233.1,-71.3,158.3
C10,-82.6,-151.4,-8.6
N11,-96.3,-272.9,45.1
O12,-15.7,-122.2,-106.4
H13,254.3,138.5,-147.5
H14,334.7,56.6,-9.9
H15,213.2,-32.2,-108.4
H16,-176.4,166.0,84.7
H17,-237.8,105.0,-70.1
H18,-151.7,-282.8,128.2
H19,-44.3,-350.1,7.8

C#C[C@@H](C=O)/C=C/c1ccc(Cl)cc1

Relaxed:
atom,x (pm),y (pm),z (pm)
C1,-143.1,194.0,-335.0
C2,-177.7,103.3,-263.6
C3,-217.7,-10.4,-181.6
C4,-208.1,-139.0,-263.7
O5,-290.8,-226.3,-259.0
C6,-131.5,-31.5,-59.4
C7,-18.5,35.0,-33.8
C8,69.0,13.7,82.1
C9,59.0,-98.2,165.4
C10,142.7,-113.6,274.8
C11,238.6,-16.5,301.5
Cl12,343.4,-35.5,437.8
C13,251.8,94.9,220.0
C14,167.0,108.9,110.8
H15,-114.5,275.3,-397.1
H16,-322.0,-0.3,-151.3
H17,-116.9,-147.8,-325.1
H18,-167.2,-109.2,7.1
H19,11.6,113.6,-102.1
H20,-13.8,-175.2,144.4
H21,134.8,-200.2,338.8
H22,327.2,169.0,241.8
H23,176.7,195.8,47.1

257 zJ higher:
atom,x (pm),y (pm),z (pm)
C1,-140.1,199.3,-335.0
C2,-173.2,103.3,-261.4
C3,-217.4,-4.4,-181.0
C4,-210.2,-136.4,-265.1
O5,-287.4,-231.7,-262.0
C6,-135.3,-23.8,-60.0
C7,-22.1,36.3,-33.2
C8,71.8,8.8,82.8
C9,54.6,-93.9,166.6
C10,140.8,-109.3,277.4
C11,244.6,-7.3,300.8
Cl12,344.4,-34.1,437.0
C13,254.3,87.3,218.6
C14,162.3,115.4,108.0
H15,-111.7,276.6,-396.2
H16,-327.1,-2.8,-153.1
H17,-117.9,-149.0,-321.8
H18,-168.0,-104.8,12.1
H19,8.8,111.9,-104.6
H20,-12.6,-176.9,151.2
H21,134.4,-201.6,337.8
H22,322.4,167.9,243.3
H23,171.4,199.0,48.2